Acidities, computed (isolated molecules, 298.15 K, ±0.5 kcal/mol):

**O=[N+]([O-])CCCCS**

ion formed,atom,deprotonation enthalpy (kcal/mol)
O=[N+]([O-])CCCC[S-],S,344.4
O=[N+]([O-])[CH-]CCCS,C,351.2

**OCc1cc2cccc(F)c2[nH]1**

ion formed,atom,deprotonation enthalpy (kcal/mol)
OCc1cc2cccc(F)c2[n-]1,N,339.2
[O-]Cc1cc2cccc(F)c2[nH]1,O,357.1

**NC(=O)NC(=O)O**

ion formed,atom,deprotonation enthalpy (kcal/mol)
NC(=O)NC(=O)[O-],O,328.5
[NH-]C(=O)NC(=O)O,N,336.9
NC(=O)[N-]C(=O)O,N,340.2

**COC(=O)c1cccc(N)c1SC**

ion formed,atom,deprotonation enthalpy (kcal/mol)
COC(=O)c1cccc([NH-])c1SC,N,357.5